Bonds broken and formed, computed (gas phase, 298.15 K, bond dissociation enthalpies in kJ/mol, from a machine-learned potential, ±2 kJ/mol)

Nc1ncc(Cl)cn1 + hydrogen sulfide (S) -> Nc1ncc(Cl)c(S)n1 + hydrogen ([H][H]): ΔH 33.9 kJ/mol
  broken: C-H in Nc1ncc(Cl)cn1 450.8, S-H in hydrogen sulfide (S) 380.5
  formed: C-S in Nc1ncc(Cl)c(S)n1 362.0, H-H in hydrogen ([H][H]) 435.4

CC(=O)C(C)(C)CN + ammonia (N) -> CC(C)(N)CN + acetaldehyde (CC=O): ΔH 51.5 kJ/mol
  broken: C-C in CC(=O)C(C)(C)CN 340.5, N-H in ammonia (N) 448.6
  formed: C-N in CC(C)(N)CN 364.7, C-H in acetaldehyde (CC=O) 372.9

N#CCC=NCO + chlorine (ClCl) -> N#CCCl + OCN=CCl: ΔH -71.4 kJ/mol
  broken: C-C in N#CCC=NCO 348.4, Cl-Cl in chlorine (ClCl) 242.0
  formed: C-Cl in N#CCCl 297.3, C-Cl in OCN=CCl 364.5

CC(C)C(C)CCl + chloromethane (CCl) -> CCC(CCl)C(C)C + hydrogen chloride (Cl): ΔH -28.1 kJ/mol
  broken: C-H in CC(C)C(C)CCl 425.8, C-Cl in chloromethane (CCl) 349.7
  formed: C-C in CCC(CCl)C(C)C 372.5, H-Cl in hydrogen chloride (Cl) 431.1